# Bond dissociation enthalpies (computed, gas phase, 298.15 K, ±0.6 kcal/mol)

## CC(=O)Oc1ccc(-c2ccncc2)cc1

bond: radicals formed; bond dissociation enthalpy (kcal/mol)
C-C: CC(=O)Oc1cc[c]cc1 + [c]1ccncc1; 118.2
C-H: CC(=O)Oc1[c]cc(-c2ccncc2)cc1 + hydrogen atom ([H]); 113.8
C-H: CC(=O)Oc1ccc(-c2[c]cncc2)cc1 + hydrogen atom ([H]); 113.1
C-H: CC(=O)Oc1c[c]c(-c2ccncc2)cc1 + hydrogen atom ([H]); 112.9
C-H: CC(=O)Oc1ccc(-c2c[c]ncc2)cc1 + hydrogen atom ([H]); 107.4
C-O: CC([O])=O + [c]1ccc(-c2ccncc2)cc1; 100.2
C-H: [CH2]C(=O)Oc1ccc(-c2ccncc2)cc1 + hydrogen atom ([H]); 98.5
C-C: methyl radical ([CH3]) + O=[C]Oc1ccc(-c2ccncc2)cc1; 93.3
C-O: acetyl radical (C[C]=O) + [O]c1ccc(-c2ccncc2)cc1; 75.1

## CC(=O)Oc1ccc(C(C)=O)cc1

C-H: CC(=O)Oc1[c]cc(C(C)=O)cc1 + hydrogen atom ([H]); 114.7
C-H: CC(=O)Oc1c[c]c(C(C)=O)cc1 + hydrogen atom ([H]); 112.0
C-O: CC([O])=O + CC(=O)c1cc[c]cc1; 100.2
C-C: CC(=O)Oc1cc[c]cc1 + acetyl radical (C[C]=O); 98.7
C-H: [CH2]C(=O)Oc1ccc(C(C)=O)cc1 + hydrogen atom ([H]); 98.5
C-H: [CH2]C(=O)c1ccc(OC(C)=O)cc1 + hydrogen atom ([H]); 96.7
C-C: methyl radical ([CH3]) + CC(=O)c1ccc(O[C]=O)cc1; 93.4
C-C: CC(=O)Oc1ccc([C]=O)cc1 + methyl radical ([CH3]); 85.1
C-O: acetyl radical (C[C]=O) + CC(=O)c1ccc([O])cc1; 76.5